## Calculated enthalpies of isomers (isolated molecules, 298.15 K)

### C5H9NO4 (±0.2 kcal/mol)

| isomer | ΔH relative to the lowest isomer listed (kcal/mol) |
| --- | --- |
| O=C(O)CC/C(CO)=N\O | 0.0 |
| O=C(O)CC/C(CO)=N/O | 0.3 |

### C12H17NOS (±0.2 kcal/mol)

| isomer | ΔH relative to the lowest isomer listed (kcal/mol) |
| --- | --- |
| ON[C@@H]1CCCC[C@H]1Sc1ccccc1 | 0.0 |
| ON[C@@H]1CCCC[C@@H]1Sc1ccccc1 | 0.7 |

### C12H19N3O (±0.3 kcal/mol)

| isomer | ΔH relative to the lowest isomer listed (kcal/mol) |
| --- | --- |
| CC(C)(C)c1ccc(N[C@@H]2CO[C@@H]2N)cn1 | 0.0 |
| CC(C)(C)c1ccc(N[C@@H]2CO[C@H]2N)cn1 | 0.5 |

### C6H9NO3 (±0.2 kcal/mol)

| isomer | ΔH relative to the lowest isomer listed (kcal/mol) |
| --- | --- |
| NC(=O)/C=C/[C@@H](O)[C@@H]1CO1 | 0.0 |
| NC(=O)/C=C\[C@@H](O)[C@@H]1CO1 | 0.7 |
| NC(=O)/C=C/[C@@H](O)[C@H]1CO1 | 0.8 |
| NC(=O)/C=C\[C@@H](O)[C@H]1CO1 | 1.3 |

### C12H15NO3S (±0.3 kcal/mol)

| isomer | ΔH relative to the lowest isomer listed (kcal/mol) |
| --- | --- |
| O=S(=O)(N[C@@]12CCOC[C@@H]1C2)c1ccccc1 | 0.0 |
| O=S(=O)(N[C@@]12CCOC[C@H]1C2)c1ccccc1 | 30.9 |

### C2H2F3NO2 (±0.18 kcal/mol)

| isomer | ΔH relative to the lowest isomer listed (kcal/mol) |
| --- | --- |
| O/N=C\OC(F)(F)F | 0.0 |
| O/N=C/OC(F)(F)F | 1.7 |

### C11H11F3N2O3 (±0.8 kcal/mol)

| isomer | ΔH relative to the lowest isomer listed (kcal/mol) |
| --- | --- |
| CN(c1ccccc1OC(F)(F)F)[C@@]1(C(N)=O)CO1 | 0.0 |
| O=C(OCCC(F)F)[C@@]1(O)Cc2nncc(F)c2C1 | 2.5 |

### C5H9BrFN (±0.18 kcal/mol)

| isomer | ΔH relative to the lowest isomer listed (kcal/mol) |
| --- | --- |
| CN(/C=C/Br)CCF | 0.0 |
| CN(/C=C\Br)CCF | 2.0 |